Reaction energies, computed (isolated molecules, 298.15 K, ±2 kJ/mol)

| reaction | reaction enthalpy (kJ/mol) |
| --- | --- |
| CC(=O)c1nnn[nH]1 + hydrogen, [H][H] = CC(O)c1nnn[nH]1 | -62 |
| CC(=O)c1nnn[nH]1 + methylamine, CN = CN=C(C)c1nnn[nH]1 + water, O | 6 |